Bond strengths (calculated, gas phase, 298.15 K, ±0.6 kcal/mol)

**CCc1ccc2cccc(N)c2c1**

| bond | radicals formed | bond dissociation enthalpy (kcal/mol) |
| --- | --- | --- |
| C-C | [CH3] (methyl radical) + [CH2]c1ccc2cccc(N)c2c1 | 76.3 |
| C-H | C[CH]c1ccc2cccc(N)c2c1 + [H] (hydrogen atom) | 86.0 |
| N-H | CCc1ccc2cccc([NH])c2c1 + [H] (hydrogen atom) | 86.5 |
| C-H | [CH2]Cc1ccc2cccc(N)c2c1 + [H] (hydrogen atom) | 101.5 |
| C-C | [CH2]C (ethyl radical) + Nc1cccc2cc[c]cc12 | 102.5 |
| C-N | CCc1ccc2ccc[c]c2c1 + [NH2] (amino radical) | 103.8 |
| C-H | CCc1[c]c2c(N)cccc2cc1 + [H] (hydrogen atom) | 111.3 |
| C-H | CCc1[c]cc2cccc(N)c2c1 + [H] (hydrogen atom) | 112.5 |
| C-H | CCc1ccc2c[c]cc(N)c2c1 + [H] (hydrogen atom) | 112.6 |
| C-H | CCc1c[c]c2cccc(N)c2c1 + [H] (hydrogen atom) | 112.8 |
| C-H | CCc1ccc2cc[c]c(N)c2c1 + [H] (hydrogen atom) | 113.3 |
| C-H | CCc1ccc2[c]ccc(N)c2c1 + [H] (hydrogen atom) | 113.9 |

**CCc1ccc2cccc(O)c2c1**

| bond | radicals formed | bond dissociation enthalpy (kcal/mol) |
| --- | --- | --- |
| C-C | [CH3] (methyl radical) + [CH2]c1ccc2cccc(O)c2c1 | 76.5 |
| O-H | CCc1ccc2cccc([O])c2c1 + [H] (hydrogen atom) | 81.2 |
| C-H | C[CH]c1ccc2cccc(O)c2c1 + [H] (hydrogen atom) | 86.8 |
| C-H | [CH2]Cc1ccc2cccc(O)c2c1 + [H] (hydrogen atom) | 101.5 |
| C-C | [CH2]C (ethyl radical) + Oc1cccc2cc[c]cc12 | 102.5 |
| C-H | CCc1[c]c2c(O)cccc2cc1 + [H] (hydrogen atom) | 111.8 |
| C-O | CCc1ccc2ccc[c]c2c1 + [OH] (hydroxyl radical) | 111.8 |
| C-H | CCc1[c]cc2cccc(O)c2c1 + [H] (hydrogen atom) | 112.4 |
| C-H | CCc1ccc2c[c]cc(O)c2c1 + [H] (hydrogen atom) | 112.8 |
| C-H | CCc1c[c]c2cccc(O)c2c1 + [H] (hydrogen atom) | 113.0 |
| C-H | CCc1ccc2cc[c]c(O)c2c1 + [H] (hydrogen atom) | 113.5 |
| C-H | CCc1ccc2[c]ccc(O)c2c1 + [H] (hydrogen atom) | 113.9 |

**CCc1ccc2cccc(S(C)(=O)=O)c2c1**

| bond | radicals formed | bond dissociation enthalpy (kcal/mol) |
| --- | --- | --- |
| C-S | CCc1ccc2cccc([S](=O)=O)c2c1 + [CH3] (methyl radical) | 72.0 |
| C-C | [CH3] (methyl radical) + [CH2]c1ccc2cccc(S(C)(=O)=O)c2c1 | 76.9 |
| C-S | CCc1ccc2ccc[c]c2c1 + C[S](=O)=O | 82.4 |
| C-H | C[CH]c1ccc2cccc(S(C)(=O)=O)c2c1 + [H] (hydrogen atom) | 86.8 |
| C-H | [CH2]Cc1ccc2cccc(S(C)(=O)=O)c2c1 + [H] (hydrogen atom) | 101.6 |
| C-C | [CH2]C (ethyl radical) + CS(=O)(=O)c1cccc2cc[c]cc12 | 103.0 |
| C-H | [CH2]S(=O)(=O)c1cccc2ccc(CC)cc12 + [H] (hydrogen atom) | 104.3 |
| C-H | CCc1[c]c2c(S(C)(=O)=O)cccc2cc1 + [H] (hydrogen atom) | 112.4 |
| C-H | CCc1[c]cc2cccc(S(C)(=O)=O)c2c1 + [H] (hydrogen atom) | 112.7 |
| C-H | CCc1c[c]c2cccc(S(C)(=O)=O)c2c1 + [H] (hydrogen atom) | 113.0 |
| C-H | CCc1ccc2[c]ccc(S(C)(=O)=O)c2c1 + [H] (hydrogen atom) | 113.1 |
| C-H | CCc1ccc2c[c]cc(S(C)(=O)=O)c2c1 + [H] (hydrogen atom) | 113.4 |
| C-H | CCc1ccc2cc[c]c(S(C)(=O)=O)c2c1 + [H] (hydrogen atom) | 114.6 |